**Bond dissociation enthalpies of CSc1nc([N+](=O)[O-])cs1 (calculated, gas phase, 298.15 K, ±0.5 kcal/mol)**

bond	radicals formed	bond dissociation enthalpy (kcal/mol)
C-S	[CH3] + O=[N+]([O-])c1csc([S])n1	70.9
C-N	CSc1n[c]cs1 + O=[N+][O-]	71.4
C-S	C[S] + O=[N+]([O-])c1cs[c]n1	89.2
C-H	[CH2]Sc1nc([N+](=O)[O-])cs1 + [H]	96.2
C-H	CSc1nc([N+](=O)[O-])[c]s1 + [H]	120.8